Heats of reaction (computed, isolated molecules, 298.15 K, ±0.8 kcal/mol):

reaction,ΔH (kcal/mol),ΔG (kcal/mol)
CC(=O)Oc1cccc(NCCl)c1 + C (methane) -> CC (ethane) + O=COc1cccc(NCCl)c1,10.2,10.0
CC(=O)Oc1cccc(NCF)c1 + ClCl (chlorine) -> CC(=O)Oc1cc(Cl)cc(NCF)c1 + Cl (hydrogen chloride),-29.0,-28.4
CC(=O)Oc1cccc(NCN(C)C)c1 + ClCl (chlorine) -> CC(=O)Oc1cccc(NC(Cl)N(C)C)c1 + Cl (hydrogen chloride),-34.4,-34.0
CC(=O)c1cccc(NCC(N)=O)c1 + C (methane) -> CCNc1cccc(C(C)=O)c1 + NC=O (formamide),9.4,6.4
CC(=O)c1cccc(NCC2CC2)c1 + O (water) -> CC(O)(O)c1cccc(NCC2CC2)c1,-2.4,9.5
CC(=O)c1cccc(NCC=O)c1 + O[N+](=O)[O-] (nitric acid) -> CC(=O)c1cc(NCC=O)cc([N+](=O)[O-])c1 + O (water),-30.3,-28.9
CC(=O)c1cccc(NCCO)c1 + O[N+](=O)[O-] (nitric acid) -> CC(=O)c1cc(NCCO)ccc1[N+](=O)[O-] + O (water),-26.9,-25.7
CC(=O)c1cccc(NCCl)c1 + ClCl (chlorine) -> CC(=O)c1cccc(NC(Cl)Cl)c1 + Cl (hydrogen chloride),-25.3,-24.8